# Calculated conformers (gas phase, atoms numbered as in the SMILES, hydrogens last, machine-learned potential, ±0.1 kcal/mol)

## CC(=O)O[C@H](Cc1ccccc1)[C@@H]1CO1

conformer: shape | ΔE (kcal/mol)
- 1: C1-C2-O4-C5 178°; C2-O4-C5-C6 -149°; O4-C5-C6-C7 66°; C5-C6-C7-C8 -93°; O4-C5-C13-C14 -99° | 0.00
- 2: C1-C2-O4-C5 -180°; C2-O4-C5-C6 -154°; O4-C5-C6-C7 -65°; C5-C6-C7-C8 -93°; O4-C5-C13-C14 -103° | 0.28
- 3: C1-C2-O4-C5 179°; C2-O4-C5-C6 -80°; O4-C5-C6-C7 -60°; C5-C6-C7-C8 89°; O4-C5-C13-C14 -103° | 0.89
- 4: C1-C2-O4-C5 -177°; C2-O4-C5-C6 -85°; O4-C5-C6-C7 173°; C5-C6-C7-C8 -73°; O4-C5-C13-C14 20° | 1.08
- 5: C1-C2-O4-C5 -180°; C2-O4-C5-C6 -84°; O4-C5-C6-C7 -61°; C5-C6-C7-C8 -94°; O4-C5-C13-C14 22° | 1.68

## CC(=O)O[C@H](Cc1ccccc1)c1cccs1

- 1: C1-C2-O4-C5 -178°; C2-O4-C5-C6 -82°; O4-C5-C6-C7 176°; C5-C6-C7-C8 -82°; O4-C5-C13-C14 -131° | 0.00
- 2: C1-C2-O4-C5 -176°; C2-O4-C5-C6 -157°; O4-C5-C6-C7 175°; C5-C6-C7-C8 -86°; O4-C5-C13-C14 -129° | 0.31
- 3: C1-C2-O4-C5 -180°; C2-O4-C5-C6 -151°; O4-C5-C6-C7 63°; C5-C6-C7-C8 81°; O4-C5-C13-C14 -104° | 0.38
- 4: C1-C2-O4-C5 179°; C2-O4-C5-C6 -82°; O4-C5-C6-C7 175°; C5-C6-C7-C8 94°; O4-C5-C13-C14 51° | 0.85
- 5: C1-C2-O4-C5 179°; C2-O4-C5-C6 -78°; O4-C5-C6-C7 -56°; C5-C6-C7-C8 -85°; O4-C5-C13-C14 22° | 1.11

## CC(=O)O[C@H](Cc1ccco1)C(C)(C)C

- 1: C1-C2-O4-C5 176°; C2-O4-C5-C6 -105°; O4-C5-C6-C7 64°; C5-C6-C7-C8 -104°; O4-C5-C12-C13 63° | 0.00
- 2: C1-C2-O4-C5 174°; C2-O4-C5-C6 -102°; O4-C5-C6-C7 65°; C5-C6-C7-C8 100°; O4-C5-C12-C13 -178° | 0.60
- 3: C1-C2-O4-C5 178°; C2-O4-C5-C6 -82°; O4-C5-C6-C7 -64°; C5-C6-C7-C8 75°; O4-C5-C12-C13 -68° | 1.23
- 4: C1-C2-O4-C5 179°; C2-O4-C5-C6 -81°; O4-C5-C6-C7 153°; C5-C6-C7-C8 -57°; O4-C5-C12-C13 178° | 1.27
- 5: C1-C2-O4-C5 178°; C2-O4-C5-C6 -78°; O4-C5-C6-C7 -66°; C5-C6-C7-C8 -118°; O4-C5-C12-C13 -68° | 1.28

## CC(=O)O[C@H](Cc1ccco1)S(C)(=O)=O

- 1: C1-C2-O4-C5 173°; C2-O4-C5-C6 -138°; O4-C5-C6-C7 64°; C5-C6-C7-C8 -115°; O4-C5-S12-C13 -59° | 0.00
- 2: C1-C2-O4-C5 -169°; C2-O4-C5-C6 -149°; O4-C5-C6-C7 177°; C5-C6-C7-C8 112°; O4-C5-S12-C13 -150° | 0.37
- 3: C1-C2-O4-C5 172°; C2-O4-C5-C6 -135°; O4-C5-C6-C7 70°; C5-C6-C7-C8 104°; O4-C5-S12-C13 -58° | 0.70
- 4: C1-C2-O4-C5 -175°; C2-O4-C5-C6 -163°; O4-C5-C6-C7 64°; C5-C6-C7-C8 -116°; O4-C5-S12-C13 -110° | 1.07
- 5: C1-C2-O4-C5 177°; C2-O4-C5-C6 -106°; O4-C5-C6-C7 67°; C5-C6-C7-C8 103°; O4-C5-S12-C13 57° | 1.36

## CC(=O)O[C@H](Cc1ccco1)c1ccccc1

- 1: C1-C2-O4-C5 -179°; C2-O4-C5-C6 -83°; O4-C5-C6-C7 -178°; C5-C6-C7-C8 110°; O4-C5-C12-C13 -146° | 0.00
- 2: C1-C2-O4-C5 176°; C2-O4-C5-C6 -75°; O4-C5-C6-C7 -55°; C5-C6-C7-C8 -97°; O4-C5-C12-C13 -149° | 0.05
- 3: C1-C2-O4-C5 -178°; C2-O4-C5-C6 -157°; O4-C5-C6-C7 63°; C5-C6-C7-C8 -110°; O4-C5-C12-C13 -132° | 0.10
- 4: C1-C2-O4-C5 -179°; C2-O4-C5-C6 -80°; O4-C5-C6-C7 -64°; C5-C6-C7-C8 84°; O4-C5-C12-C13 35° | 0.54

## CC(=O)O[C@H](Cc1cccs1)C(C)=O

- 1: C1-C2-O4-C5 -179°; C2-O4-C5-C6 -179°; O4-C5-C6-C7 -180°; C5-C6-C7-C8 99°; O4-C5-C12-C13 -139° | 0.00
- 2: C1-C2-O4-C5 -180°; C2-O4-C5-C6 -164°; O4-C5-C6-C7 -68°; C5-C6-C7-C8 -98°; O4-C5-C12-C13 12° | 0.12
- 3: C1-C2-O4-C5 179°; C2-O4-C5-C6 -79°; O4-C5-C6-C7 -61°; C5-C6-C7-C8 -90°; O4-C5-C12-C13 3° | 0.33
- 4: C1-C2-O4-C5 -177°; C2-O4-C5-C6 -179°; O4-C5-C6-C7 178°; C5-C6-C7-C8 -75°; O4-C5-C12-C13 -141° | 0.58
- 5: C1-C2-O4-C5 -176°; C2-O4-C5-C6 -176°; O4-C5-C6-C7 66°; C5-C6-C7-C8 -90°; O4-C5-C12-C13 -151° | 1.18